**Computed conformers (gas phase, atoms numbered as in the SMILES, hydrogens last, ±0.4 kJ/mol)**

N[C@H]1[C@H](B(O)O)CCCC[C@H]1C(F)F:

conformer	shape	relative energy (kJ/mol)
1	H15-N1-C2-C3 169°; C2-C3-B4-O5 -12°; C3-B4-O5-H19 3°; C3-B4-O6-H20 178°; C10-C11-C12-F13 -171°	0.00
2	H15-N1-C2-C3 60°; C2-C3-B4-O5 56°; C3-B4-O5-H19 -177°; C3-B4-O6-H20 178°; C10-C11-C12-F13 -60°; hydrogen bond N1-H···O5 2.29 Å	10.14
3	H15-N1-C2-C3 172°; C2-C3-B4-O5 -82°; C3-B4-O5-H19 176°; C3-B4-O6-H20 -177°; C10-C11-C12-F13 -174°	15.40
4	H15-N1-C2-C3 -61°; C2-C3-B4-O5 132°; C3-B4-O5-H19 176°; C3-B4-O6-H20 18°; C10-C11-C12-F13 -156°	15.53
5	H15-N1-C2-C3 169°; C2-C3-B4-O5 -66°; C3-B4-O5-H19 4°; C3-B4-O6-H20 -7°; C10-C11-C12-F13 -175°	20.23

N[C@@H]1[C@H](B(O)O)CCCC[C@@H]1C(F)F:

conformer	shape	relative energy (kJ/mol)
1	H15-N1-C2-C3 -168°; C2-C3-B4-O5 -34°; C3-B4-O5-H19 1°; C3-B4-O6-H20 176°; C10-C11-C12-F13 -56°; hydrogen bond O5-H···N1 1.89 Å	0.00
2	H15-N1-C2-C3 -170°; C2-C3-B4-O5 -23°; C3-B4-O5-H19 -2°; C3-B4-O6-H20 178°; C10-C11-C12-F13 65°; hydrogen bond O5-H···N1 1.86 Å	2.95
3	H15-N1-C2-C3 -176°; C2-C3-B4-O5 -120°; C3-B4-O5-H19 180°; C3-B4-O6-H20 -4°; C10-C11-C12-F13 64°	21.92
4	H15-N1-C2-C3 73°; C2-C3-B4-O5 149°; C3-B4-O5-H19 -6°; C3-B4-O6-H20 -179°; C10-C11-C12-F13 67°; hydrogen bond N1-H···O6 2.24 Å	27.33
5	H15-N1-C2-C3 -72°; C2-C3-B4-O5 -166°; C3-B4-O5-H19 -177°; C3-B4-O6-H20 177°; C10-C11-C12-F13 64°	28.29